## Reaction energies (calculated, isolated molecules, 298.15 K, ±0.03 eV)

reaction: type; reaction enthalpy (eV)
CC(CC(N)=O)C1CC1 + C (methane) ⇌ CCC(N)=O + CCC1CC1 (ethylcyclopropane): exchange of groups with methane; 0.226
CC(CC(N)=O)C1CC1 + C (methane) ⇌ CC (ethane) + NC(=O)CCC1CC1: exchange of groups with methane; 0.204
CC(CC(N)=O)[N+](=O)[O-] + ClCl (chlorine) ⇌ CC(Cl)(CC(N)=O)[N+](=O)[O-] + Cl (hydrogen chloride): chlorination of a saturated carbon; -1.096
CC(CC(N)=O)[N+](=O)[O-] + O (water) ⇌ CC(CC(=O)O)[N+](=O)[O-] + N (ammonia): hydrolysis of the C(=O)-N bond; 0.065
CC(CC1CC1)C1CC1 + C (methane) ⇌ CC(C)C1CC1 (isopropylcyclopropane) + CC1CC1 (methylcyclopropane): exchange of groups with methane; 0.123
CC(CC1CC1)C1CC1 + [H][H] (hydrogen) ⇌ CCCCC(C)C1CC1: opening of the three-membered ring with hydrogen; -1.548
CC(CC1CC1)N(C)C + ClCl (chlorine) ⇌ CN(C)C(CCl)CC1CC1 + Cl (hydrogen chloride): chlorination of a saturated carbon; -1.191
CC(CC1CC1)N(C)C + [H][H] (hydrogen) ⇌ CC(C)CC(C)N(C)C: opening of the three-membered ring with hydrogen; -1.637
CC(CC1CC1)[N+](=O)[O-] + C (methane) ⇌ CC (ethane) + O=[N+]([O-])CCC1CC1: exchange of groups with methane; 0.272
CC(CC1CC1)[N+](=O)[O-] + [H][H] (hydrogen) ⇌ CCCCC(C)[N+](=O)[O-]: opening of the three-membered ring with hydrogen; -1.554
CC(CC=O)OO + CN (methylamine) ⇌ CN=CCC(C)OO + O (water): imine formation with methylamine; -0.318
CC(CC=O)OO + [H][H] (hydrogen) ⇌ CC(O)CC=O + O (water): reduction of the hydroperoxide with hydrogen; -3.362